# Reaction enthalpies from bond strengths (computed, isolated molecules, 298.15 K, bond dissociation enthalpies in kJ/mol, from a machine-learned potential, ±2 kJ/mol)

NC(=O)COC(=O)c1cccc(Br)c1 + water, O -> NC(=O)COC(=O)O + bromobenzene, Brc1ccccc1: ΔH 2.6 kJ/mol
  broken: C-C in NC(=O)COC(=O)c1cccc(Br)c1 448.6, O-H in water, O 496.4
  formed: C-O in NC(=O)COC(=O)O 470.5, C-H in bromobenzene, Brc1ccccc1 471.9

CCCNC(=O)OCN + hydrogen peroxide, OO -> NCOC(=O)O + CCCNO: ΔH -97.9 kJ/mol
  broken: C-N in CCCNC(=O)OCN 419.4, O-O in hydrogen peroxide, OO 209.5
  formed: C-O in NCOC(=O)O 464.0, N-O in CCCNO 262.8